Computed geometry (isolated molecules, Å, at the energy minimum):

**CCc1cccc(C(C)C)c1, C11H16**

Rotational constants (GHz): 1.663, 0.721, 0.587

27
CCc1cccc(C(C)C)c1 C11H16
C -2.0208 0.6596 2.1899
H -2.3347 1.3750 -0.4616
H 3.5379 0.6322 -0.5214
C 0.2606 0.2866 0.1280
H -0.0039 1.3383 0.1312
C 1.5443 -0.0772 -0.2709
C -2.0693 -0.2418 0.9576
C -0.3163 -2.0054 0.5165
H 2.8826 -1.7285 -0.5727
H 1.2364 -3.4338 0.1240
H -1.4936 0.1749 3.0106
H 2.5564 0.3189 -2.8091
H -3.0285 0.9072 2.5243
C 2.3889 1.2330 -2.2403
H -2.6119 -1.1521 1.2251
H 1.3886 1.5935 -2.4783
C 2.5223 0.9636 -0.7425
H 2.3621 1.8898 -0.1887
C 0.9619 -2.3880 0.1218
H -3.8444 0.6798 0.1259
H -2.8689 -0.1941 -1.0622
C -0.6836 -0.6617 0.5252
C -2.8252 0.4427 -0.1797
H -1.5043 1.5931 1.9638
H -1.0339 -2.7551 0.8244
C 1.8871 -1.4296 -0.2697
H 3.1103 1.9791 -2.5715

**C#CCCC(=O)O[C@@H](C)CC(=O)OC, C10H14O4**

Rotational constants (GHz): 0.960, 0.320, 0.260

28
C#CCCC(=O)O[C@@H](C)CC(=O)OC C10H14O4
C 0.3886 0.7470 -1.1540
H 1.3590 0.7916 -3.7087
C 1.5972 -1.2439 -4.1555
H 0.3548 1.8323 1.0593
C 1.5414 -0.1489 -3.1901
O -0.5519 0.5081 -0.2251
O 0.9284 -0.3787 2.2880
C -0.0591 -2.3223 3.7356
H -2.1665 0.2663 1.7792
C -1.5436 2.6214 0.4144
H 0.7077 -1.8973 4.3776
H 0.6296 -1.3078 -1.6007
O 1.0785 1.7336 -1.1787
H -1.3677 1.4010 2.8548
C -0.2571 -0.3577 2.4954
C 1.6197 -2.1620 -4.9359
H -1.6351 3.3458 1.2231
H 2.5060 -0.0444 -2.6949
C -0.6502 1.4780 0.8410
H -0.5237 -0.4826 -2.6187
H -1.1198 3.1256 -0.4506
C -1.2041 0.7146 2.0216
H -2.5381 2.2543 0.1628
C 0.4542 -0.3814 -2.1474
H 0.4186 -2.8633 2.9233
H -0.7149 -2.9753 4.2989
O -0.9023 -1.2885 3.2140
H 1.6505 -2.9654 -5.6287

**CO[C@@]1(N(O)CO)NC[C@@H]1F, C5H11FN2O3**

Rotational constants (GHz): 1.396, 1.060, 0.854

22
CO[C@@]1(N(O)CO)NC[C@@H]1F C5H11FN2O3
H -2.4177 0.4524 0.0915
C -1.3678 0.7298 -1.8284
O 1.9961 -0.0413 -0.5323
H 0.3751 1.8999 1.5213
H 2.0841 2.0443 1.0297
F -1.4700 2.2176 0.1412
N 0.9192 0.8053 -0.1306
H 0.7322 -2.4485 -0.0141
N -0.5706 -0.4827 -1.5066
C -0.2167 -2.2914 0.4981
O 1.6938 0.3881 2.0954
H 0.2740 -0.6069 -2.0494
H 0.9457 -0.2032 2.2380
H -0.2267 -2.8553 1.4262
H -2.2570 0.5391 -2.4219
H -0.7766 1.5412 -2.2505
C 1.2516 1.3614 1.1665
H 2.2828 -0.4599 0.2954
O -0.3861 -0.9259 0.8732
C -0.3010 0.0231 -0.1693
C -1.5373 0.9331 -0.3262
H -1.0270 -2.6202 -0.1470

**C#C/C=C/[C@@H](C#C)C=O, C8H6O**

Rotational constants (GHz): 2.460, 0.939, 0.708

15
C#C/C=C/[C@@H](C#C)C=O C8H6O
O -2.5821 -1.7285 1.0492
H 0.3703 -1.7920 -0.1292
H 0.9157 1.1837 -0.6059
H 3.2691 -1.0214 -3.4364
H -2.5412 -0.0431 -0.0612
C -2.0579 -0.7178 0.6654
H -0.7195 3.3892 1.7058
C 1.8667 -0.3392 -1.7886
C -0.6560 -0.2854 1.1030
H -0.4320 -0.8338 2.0195
C 0.2959 -0.7221 0.0181
C 0.9937 0.1143 -0.7587
C 2.6141 -0.6979 -2.6662
C -0.6460 1.1514 1.3532
C -0.6907 2.3421 1.5322

**C#C/C=C\[C@@H](C#C)C=O, C8H6O**

Rotational constants (GHz): 2.121, 1.135, 0.888

15
C#C/C=C\[C@@H](C#C)C=O C8H6O
H 1.8690 -0.5109 0.6804
H -0.6829 2.1651 1.7142
H -1.8310 -1.7445 3.1603
O 1.2561 2.1920 1.1686
H -0.8718 0.5500 -0.2524
C 0.1784 -0.4613 -2.2788
C 1.0577 -0.3223 -0.0082
H 2.1004 -1.1466 -1.6252
C -0.6658 -0.2893 -3.1252
C -0.8332 -0.4934 1.5556
C -1.3607 -1.1507 2.4165
H -1.4076 -0.1393 -3.8697
C 1.1866 -0.6736 -1.2931
C 0.1671 1.6848 1.2017
C -0.1624 0.3401 0.5553